# Isomers, computed (isolated molecules, 298.15 K)

## C4H7N3O2 (±0.4 kcal/mol)

isomer	ΔH relative to the lowest isomer listed (kcal/mol)
OCc1nc(NO)c[nH]1	24.6
COc1nc(CO)n[nH]1	0.0
NCCOc1nnco1	14.6
COc1nc[nH]c1NO	34.9
CN(CO)c1cnon1	45.1
N[C@H](O)Cc1ncno1	4.8
CCCOc1nnno1	37.1
CC(C)Oc1nnno1	32.7

## C10H17N (±0.2 kcal/mol)

isomer	ΔH relative to the lowest isomer listed (kcal/mol)
C#CCCN(C)/C=C/C(C)C	0.0
C#CCCN(C)/C=C\C(C)C	4.5

## C15H22 (±0.7 kcal/mol)

isomer	ΔH relative to the lowest isomer listed (kcal/mol)
CC(C)(C)C/C=C/CCc1ccccc1	15.2
CC(C)[C@H]1CCC[C@@H](c2ccccc2)C1	0.2
CC[C@H]1CCCC[C@@H]1Cc1ccccc1	1.2
CC(C)[C@H]1CCC[C@@H]1Cc1ccccc1	4.2
CC(C)[C@H]1CCCC[C@@H]1c1ccccc1	0.0
CC(C)(C)[C@H]1CCC[C@@H]1c1ccccc1	3.4

## C15H27N3OS (±0.9 kcal/mol)

isomer	ΔH relative to the lowest isomer listed (kcal/mol)
O=C(N[C@H]1CCCCN1)[C@]12CCNCC[C@@H]1CCSC2	0.0
C1CC[C@H]2CN[C@H]3CN[C@H](O[C@H]4CCSC4)[C@@]23CNC1	29.5

## C16H28N4O (±0.3 kcal/mol)

isomer	ΔH relative to the lowest isomer listed (kcal/mol)
N[C@H]1C[C@H](O)CC[C@H]2C[C@H](CCCc3cn[nH]n3)CC[C@@H]21	0.0
N[C@H]1C[C@H](O)CC[C@H]2C[C@H](CCCc3cn[nH]n3)CC[C@H]21	1.7
N[C@H]1C[C@H](O)CC[C@H]2C[C@@H](CCCc3cn[nH]n3)CC[C@@H]21	0.3
N[C@H]1C[C@H](O)CC[C@@H]2C[C@H](CCCc3cn[nH]n3)CC[C@H]21	0.8

## C13H18N2 (±0.7 kcal/mol)

isomer	ΔH relative to the lowest isomer listed (kcal/mol)
CC(C)(C)c1c[nH]c2cc(CN)ccc12	0.0
CC(C)c1ccc2c(N(C)C)c[nH]c2c1	12.9
CC(C)c1c[nH]c2cc(N(C)C)ccc12	11.5
CC(C)(C)c1ccc2c(CN)c[nH]c2c1	1.0